Heats of reaction (computed, gas phase, 298.15 K, ±0.7 kcal/mol)

reaction	type	reaction enthalpy (kcal/mol)
CSc1cc(Cl)ccn1 + chlorine (ClCl) -> CSc1cc(Cl)c(Cl)cn1 + hydrogen chloride (Cl)	chlorination of the aromatic ring	-26.2
CSc1cc(Cl)ccn1 + chlorine (ClCl) -> CSc1nccc(Cl)c1Cl + hydrogen chloride (Cl)	chlorination of the aromatic ring	-26.7
CSc1cc(Cl)ccn1 + chlorine (ClCl) -> ClCSc1cc(Cl)ccn1 + hydrogen chloride (Cl)	chlorination of a saturated carbon	-25.8
CSc1cc(Cl)ccn1 + nitric acid (O[N+](=O)[O-]) -> CSc1cc(Cl)cc([N+](=O)[O-])n1 + water (O)	nitration of the aromatic ring with nitric acid	-27.9
CSc1cc(Cl)ccn1 + hydrogen peroxide (OO) -> CS(=O)c1cc(Cl)ccn1 + water (O)	oxidation of the sulfur atom with hydrogen peroxide	-48.5
CSc1cc(Cl)ccn1 + nitric acid (O[N+](=O)[O-]) -> CSc1cc(Cl)c([N+](=O)[O-])cn1 + water (O)	nitration of the aromatic ring with nitric acid	-22.1
CSc1cc(N)ccn1 + chlorine (ClCl) -> Nc1ccnc(SCCl)c1 + hydrogen chloride (Cl)	chlorination of a saturated carbon	-26.5
CSc1cc(N)ccn1 + chlorine (ClCl) -> CSc1cc(N)cc(Cl)n1 + hydrogen chloride (Cl)	chlorination of the aromatic ring	-31.2
CSc1cc(N)ccn1 + nitric acid (O[N+](=O)[O-]) -> CSc1cc(N)c([N+](=O)[O-])cn1 + water (O)	nitration of the aromatic ring with nitric acid	-31.5
CSc1cc(N)ccn1 + hydrogen peroxide (OO) -> CS(=O)c1cc(N)ccn1 + water (O)	oxidation of the sulfur atom with hydrogen peroxide	-50.1
CSc1cc(N)ccn1 + nitric acid (O[N+](=O)[O-]) -> CSc1nccc(N)c1[N+](=O)[O-] + water (O)	nitration of the aromatic ring with nitric acid	-28.4
CSc1cc(N)ccn1 + chlorine (ClCl) -> CSc1nccc(N)c1Cl + hydrogen chloride (Cl)	chlorination of the aromatic ring	-29.8
CSc1cc(NC(C)=O)ccn1 + chlorine (ClCl) -> CSc1cc(NC(=O)CCl)ccn1 + hydrogen chloride (Cl)	chlorination of a saturated carbon	-26.6
CSc1cc(NC(C)=O)ccn1 + methane (C) -> ethane (CC) + CSc1cc(NC=O)ccn1	exchange of groups with methane	9.0
CSc1cc(NC(C)=O)ccn1 + chlorine (ClCl) -> CSc1cc(NC(C)=O)c(Cl)cn1 + hydrogen chloride (Cl)	chlorination of the aromatic ring	-29.4
CSc1cc(NC(C)=O)ccn1 + nitric acid (O[N+](=O)[O-]) -> CSc1cc(NC(C)=O)cc([N+](=O)[O-])n1 + water (O)	nitration of the aromatic ring with nitric acid	-29.6
CSc1cc(NC(C)=O)ccn1 + chlorine (ClCl) -> CC(=O)Nc1ccnc(SCCl)c1 + hydrogen chloride (Cl)	chlorination of a saturated carbon	-26.2
CSc1cc(NC(C)=O)ccn1 + chlorine (ClCl) -> CSc1cc(NC(C)=O)cc(Cl)n1 + hydrogen chloride (Cl)	chlorination of the aromatic ring	-30.8
CSc1cc(NC(C)=O)ccn1 + hydrogen peroxide (OO) -> CC(=O)Nc1ccnc(S(C)=O)c1 + water (O)	oxidation of the sulfur atom with hydrogen peroxide	-50.1
CSc1cc(NC(C)=O)ccn1 + nitric acid (O[N+](=O)[O-]) -> CSc1nccc(NC(C)=O)c1[N+](=O)[O-] + water (O)	nitration of the aromatic ring with nitric acid	-26.5
CSc1cc(S(C)(=O)=O)ccn1 + chlorine (ClCl) -> CSc1cc(S(=O)(=O)CCl)ccn1 + hydrogen chloride (Cl)	chlorination of a saturated carbon	-22.7
CSc1cc(S(C)(=O)=O)ccn1 + chlorine (ClCl) -> CSc1nccc(S(C)(=O)=O)c1Cl + hydrogen chloride (Cl)	chlorination of the aromatic ring	-25.3
CSc1cc(S(C)(=O)=O)ccn1 + nitric acid (O[N+](=O)[O-]) -> CSc1cc(S(C)(=O)=O)cc([N+](=O)[O-])n1 + water (O)	nitration of the aromatic ring with nitric acid	-27.2
CSc1cc(S(C)(=O)=O)ccn1 + nitric acid (O[N+](=O)[O-]) -> CSc1nccc(S(C)(=O)=O)c1[N+](=O)[O-] + water (O)	nitration of the aromatic ring with nitric acid	-19.7
CSc1cc(S(C)(=O)=O)ccn1 + chlorine (ClCl) -> CS(=O)(=O)c1ccnc(SCCl)c1 + hydrogen chloride (Cl)	chlorination of a saturated carbon	-25.6
CSc1cc(S(C)(=O)=O)ccn1 + hydrogen peroxide (OO) -> CS(=O)c1cc(S(C)(=O)=O)ccn1 + water (O)	oxidation of the sulfur atom with hydrogen peroxide	-47.8
CSc1cc(S(C)(=O)=O)ccn1 + chlorine (ClCl) -> CSc1cc(S(C)(=O)=O)cc(Cl)n1 + hydrogen chloride (Cl)	chlorination of the aromatic ring	-30.0
CSc1cc([N+](=O)[O-])ccn1 + hydrogen peroxide (OO) -> CS(=O)c1cc([N+](=O)[O-])ccn1 + water (O)	oxidation of the sulfur atom with hydrogen peroxide	-47.4
CSc1cc([N+](=O)[O-])ccn1 + chlorine (ClCl) -> CSc1cc([N+](=O)[O-])cc(Cl)n1 + hydrogen chloride (Cl)	chlorination of the aromatic ring	-29.5
CSc1cc([N+](=O)[O-])ccn1 + chlorine (ClCl) -> O=[N+]([O-])c1ccnc(SCCl)c1 + hydrogen chloride (Cl)	chlorination of a saturated carbon	-25.3
CSc1cc([N+](=O)[O-])ccn1 + 3 hydrogen ([H][H]) -> CSc1cc(N)ccn1 + 2 water (O)	reduction of the nitro group with hydrogen	-114.5
CSc1cc([N+](=O)[O-])ccn1 + chlorine (ClCl) -> CSc1cc([N+](=O)[O-])c(Cl)cn1 + hydrogen chloride (Cl)	chlorination of the aromatic ring	-21.6
CSc1cc([N+](=O)[O-])ccn1 + nitric acid (O[N+](=O)[O-]) -> CSc1cc([N+](=O)[O-])c([N+](=O)[O-])cn1 + water (O)	nitration of the aromatic ring with nitric acid	-18.4
CSc1cc([N+](=O)[O-])ccn1 + nitric acid (O[N+](=O)[O-]) -> CSc1cc([N+](=O)[O-])cc([N+](=O)[O-])n1 + water (O)	nitration of the aromatic ring with nitric acid	-26.5
CSc1ccnc(C#N)c1 + nitric acid (O[N+](=O)[O-]) -> CSc1ccnc(C#N)c1[N+](=O)[O-] + water (O)	nitration of the aromatic ring with nitric acid	-16.7
CSc1ccnc(C#N)c1 + water (O) -> CSc1ccnc(C(N)=O)c1	addition of water to the C≡N bond	-25.2
CSc1ccnc(C#N)c1 + chlorine (ClCl) -> CSc1ccnc(C#N)c1Cl + hydrogen chloride (Cl)	chlorination of the aromatic ring	-23.3
CSc1ccnc(C#N)c1 + chlorine (ClCl) -> CSc1cc(Cl)nc(C#N)c1 + hydrogen chloride (Cl)	chlorination of the aromatic ring	-29.6
CSc1ccnc(C#N)c1 + hydrogen peroxide (OO) -> CS(=O)c1ccnc(C#N)c1 + water (O)	oxidation of the sulfur atom with hydrogen peroxide	-47.4
CSc1ccnc(C#N)c1 + methane (C) -> hydrogen cyanide (C#N) + CSc1ccnc(C)c1	exchange of groups with methane	4.7
CSc1ccnc(C#N)c1 + nitric acid (O[N+](=O)[O-]) -> CSc1cc(C#N)nc([N+](=O)[O-])c1 + water (O)	nitration of the aromatic ring with nitric acid	-26.3
CSc1ccnc(C#N)c1 + chlorine (ClCl) -> N#Cc1cc(SCCl)ccn1 + hydrogen chloride (Cl)	chlorination of a saturated carbon	-23.4
CSc1ccnc(C(=O)O)c1 -> CSc1ccncc1 + carbon dioxide (O=C=O)	loss of carbon dioxide	-2.0
CSc1ccnc(C(=O)O)c1 + methylamine (CN) -> CNC(=O)c1cc(SC)ccn1 + water (O)	condensation of the acid with methylamine	-9.4
CSc1ccnc(C(=O)O)c1 + chlorine (ClCl) -> O=C(O)c1cc(SCCl)ccn1 + hydrogen chloride (Cl)	chlorination of a saturated carbon	-24.7
CSc1ccnc(C(=O)O)c1 + chlorine (ClCl) -> CSc1ccnc(C(=O)O)c1Cl + hydrogen chloride (Cl)	chlorination of the aromatic ring	-22.3
CSc1ccnc(C(=O)O)c1 + nitric acid (O[N+](=O)[O-]) -> CSc1ccnc(C(=O)O)c1[N+](=O)[O-] + water (O)	nitration of the aromatic ring with nitric acid	-15.5
CSc1ccnc(C(=O)O)c1 + nitric acid (O[N+](=O)[O-]) -> CSc1cc(C(=O)O)ncc1[N+](=O)[O-] + water (O)	nitration of the aromatic ring with nitric acid	-19.8
CSc1ccnc(C(=O)O)c1 + methanol (CO) -> COC(=O)c1cc(SC)ccn1 + water (O)	esterification with methanol	-1.1
CSc1ccnc(C(=O)O)c1 + methane (C) -> CSc1ccnc(C)c1 + formic acid (O=CO)	exchange of groups with methane	9.9
CSc1ccnc(C(C)(C)C)c1 + chlorine (ClCl) -> CSc1cc(C(C)(C)C)ncc1Cl + hydrogen chloride (Cl)	chlorination of the aromatic ring	-25.9
CSc1ccnc(C(C)(C)C)c1 + hydrogen peroxide (OO) -> CS(=O)c1ccnc(C(C)(C)C)c1 + water (O)	oxidation of the sulfur atom with hydrogen peroxide	-48.9
CSc1ccnc(C(C)(C)C)c1 + chlorine (ClCl) -> CSc1ccnc(C(C)(C)CCl)c1 + hydrogen chloride (Cl)	chlorination of a saturated carbon	-29.4
CSc1ccnc(C(C)(C)C)c1 + nitric acid (O[N+](=O)[O-]) -> CSc1cc([N+](=O)[O-])nc(C(C)(C)C)c1 + water (O)	nitration of the aromatic ring with nitric acid	-29.6
CSc1ccnc(C(C)(C)C)c1 + methane (C) -> ethane (CC) + CSc1ccnc(C(C)C)c1	exchange of groups with methane	4.3
CSc1ccnc(C(C)(C)C)c1 + chlorine (ClCl) -> CSc1ccnc(C(C)(C)C)c1Cl + hydrogen chloride (Cl)	chlorination of the aromatic ring	-24.1
CSc1ccnc(C(C)(C)C)c1 + chlorine (ClCl) -> CC(C)(C)c1cc(SCCl)ccn1 + hydrogen chloride (Cl)	chlorination of a saturated carbon	-24.7
CSc1ccnc(C(C)(C)C)c1 + nitric acid (O[N+](=O)[O-]) -> CSc1cc(C(C)(C)C)ncc1[N+](=O)[O-] + water (O)	nitration of the aromatic ring with nitric acid	-22.5